Calculated positions (pm), relaxed molecules. Atoms in no particular order

atom,x (pm),y (pm),z (pm)
H1,42.5,-304.0,-79.3
N2,67.2,-102.9,-130.2
C3,65.3,-7.9,-239.6
N4,-206.9,345.5,190.9
H5,121.7,80.8,-211.9
C6,12.9,75.2,36.6
H7,82.4,-272.2,-248.5
C8,-45.5,158.6,278.3
H9,47.6,206.5,308.6
N10,-21.7,-70.5,207.6
C11,30.4,-52.7,-9.3
C12,24.3,-237.9,-163.3
C13,-136.7,262.7,230.5
H14,-82.0,-241.5,-188.9
H15,18.1,167.7,-17.4
C16,-18.5,55.4,173.1
O17,10.1,-140.8,89.8
H18,113.2,-53.5,-325.9
H19,-36.5,21.9,-266.9
H20,-88.2,109.9,365.8

Bonds of each atom but hydrogen, with their lengths:
N2: C3 144.9, C11 136.0, C12 145.5
C3: N2 144.9, H5 108.7, H18 108.7, H19 109.5
N4: C13 115.6
C6: C11 137.0, H15 107.2, C16 141.5
C8: H9 109.0, C13 146.4, C16 149.8, H20 108.9
N10: C16 130.6, O17 140.8
C11: N2 136.0, C6 137.0, O17 134.1
C12: H1 108.4, N2 145.5, H7 108.7, H14 109.4
C13: N4 115.6, C8 146.4
C16: C6 141.5, C8 149.8, N10 130.6
O17: N10 140.8, C11 134.1

Triple bond: N4#C13
Aromatic bonds: C6:C11, C6:C16, N10:C16, N10:O17, C11:O17

SMILES: CN(C)c1cc(CC#N)no1

Atoms in the order of the SMILES: C12, N2, C3, C11, C6, C16, C8, C13, N4, N10, O17

atom,x (pm),y (pm),z (pm)
H1,-256.5,-11.9,38.2
S2,-246.4,215.8,119.2
H3,-381.6,27.3,157.9
O4,202.1,-216.0,16.7
H5,281.2,-334.6,-193.3
C6,222.7,-247.3,-220.0
C7,-17.4,135.2,-4.4
H8,136.2,-275.7,-279.8
C9,-276.6,38.6,132.3
C10,177.3,-177.7,-95.3
C11,-64.3,216.0,111.3
H12,-215.4,-4.2,211.4
O13,-4.5,168.7,229.1
H14,-46.0,214.3,302.7
H15,281.3,-178.8,-281.1
C16,54.2,22.8,6.3
H17,-40.7,321.5,93.6
H18,-47.0,170.5,-102.5
H19,86.1,-15.8,101.9
O20,62.5,-18.0,-228.5
C21,93.0,-50.7,-115.5

Bonds of each atom but hydrogen, with their lengths:
S2: C9 180.2, C11 182.3
O4: C10 120.9
C6: H5 108.4, H8 108.9, C10 149.9, H15 108.9
C7: C11 148.7, C16 133.7, H18 108.4
C9: H1 108.7, S2 180.2, H3 108.7, H12 108.8
C10: O4 120.9, C6 149.9, C21 153.8
C11: S2 182.3, C7 148.7, O13 140.3, H17 109.5
O13: C11 140.3, H14 96.0
C16: C7 133.7, H19 107.9, C21 147.5
O20: C21 121.5
C21: C10 153.8, C16 147.5, O20 121.5

Double bonds: O4=C10, C7=C16, O20=C21

SMILES: CS[C@@H](O)/C=C/C(=O)C(C)=O

Atoms in the order of the SMILES: C9, S2, C11, O13, C7, C16, C21, O20, C10, C6, O4

atom,x (pm),y (pm),z (pm)
C1,-336.6,-27.2,-108.4
H2,384.9,-213.7,295.7
C3,186.1,-44.1,103.9
C4,165.8,91.5,78.7
O5,-213.3,303.0,-59.1
C6,-7.2,37.7,-81.6
H7,226.2,163.7,131.8
C8,-247.3,90.9,-113.6
C9,305.1,-210.5,222.3
H10,215.7,-257.8,263.6
C11,70.0,131.7,-12.7
N12,-297.8,193.2,-54.9
C13,109.7,-139.0,36.5
H14,-45.7,-171.1,-107.4
O15,-308.1,-133.3,-159.0
O16,282.5,-73.6,195.2
H17,-431.2,-11.1,-54.8
C18,13.8,-97.1,-55.6
H19,-87.9,178.5,-222.3
H20,-264.4,370.2,-13.2
C21,-113.3,81.6,-180.1
H22,336.0,-264.0,132.4
H23,-121.4,8.6,-260.4
H24,54.5,237.1,-31.2
H25,123.5,-244.6,54.0

Bonds of each atom but hydrogen, with their lengths:
C1: C8 148.2, O15 121.0, H17 109.9
C3: C4 139.4, C13 139.2, O16 136.0
C4: C3 139.4, H7 108.1, C11 138.4
O5: N12 138.6, H20 96.1
C6: C11 139.8, C18 138.9, C21 151.3
C8: C1 148.2, N12 128.3, C21 149.9
C9: H2 108.5, H10 109.2, O16 141.4, H22 109.1
C11: C4 138.4, C6 139.8, H24 108.1
N12: O5 138.6, C8 128.3
C13: C3 139.2, C18 139.4, H25 107.9
O15: C1 121.0
O16: C3 136.0, C9 141.4
C18: C6 138.9, C13 139.4, H14 108.2
C21: C6 151.3, C8 149.9, H19 108.7, H23 108.8

Double bonds: C1=O15, C8=N12
Aromatic bonds: C3:C4, C3:C13, C4:C11, C6:C11, C6:C18, C13:C18

SMILES: COc1ccc(C/C(C=O)=N\O)cc1

Atoms in the order of the SMILES: C9, O16, C3, C13, C18, C6, C21, C8, C1, O15, N12, O5, C11, C4

atom,x (pm),y (pm),z (pm)
C1,-205.9,64.6,190.9
N2,22.6,-19.0,-149.0
N3,-156.5,-66.4,-10.6
H4,229.8,-18.5,49.9
H5,163.2,-10.2,-297.3
H6,-46.4,-16.0,-221.7
H7,344.1,80.5,-184.4
O8,-187.2,168.8,134.0
C9,-19.1,-57.8,-25.8
H10,-234.2,144.9,356.9
O11,-233.5,54.9,321.9
C12,-205.3,-71.5,124.7
H13,-307.0,-110.3,126.4
O14,57.4,-85.6,65.5
H15,198.3,-132.5,-174.7
H16,-142.6,-138.6,182.7
C17,257.0,66.1,-120.6
C18,162.1,-30.6,-190.4
H19,206.8,163.0,-109.8
O20,305.6,18.8,2.6
H21,-209.0,-4.9,-70.9

Bonds of each atom but hydrogen, with their lengths:
C1: O8 120.2, O11 134.2, C12 151.3
N2: H6 100.3, C9 135.7, C18 146.0
N3: C9 138.5, C12 143.9, H21 100.9
O8: C1 120.2
C9: N2 135.7, N3 138.5, O14 122.3
O11: C1 134.2, H10 96.6
C12: C1 151.3, N3 143.9, H13 108.9, H16 108.6
O14: C9 122.3
C17: H7 108.9, C18 152.4, H19 109.7, O20 140.6
C18: N2 146.0, H5 108.8, H15 109.3, C17 152.4
O20: H4 96.8, C17 140.6

Double bonds: C1=O8, C9=O14

SMILES: O=C(O)CNC(=O)NCCO

Atoms in the order of the SMILES: O8, C1, O11, C12, N3, C9, O14, N2, C18, C17, O20